# Calculated enthalpies of homolysis of c1nc2c(o1)CNCN2 (gas phase, 298.15 K, ±2 kJ/mol)

bond	radicals formed	enthalpy of homolysis (kJ/mol)
C-H	[CH]1NCNc2ncoc21 + [H]	339.8
N-H	c1nc2c(o1)CNC[N]2 + [H]	355.7
C-H	[CH]1NCc2ocnc2N1 + [H]	385.1
N-H	c1nc2c(o1)C[N]CN2 + [H]	415.2
C-H	[c]1nc2c(o1)CNCN2 + [H]	496.5